Conformers (computed, gas phase, atoms numbered as in the SMILES, hydrogens last, from a machine-learned potential, ±0.004 eV)

**OO[C@@H]1CCC[C@H](C(F)(F)F)C1**

conformer  shape                                                                                             relative energy (eV)
1          H13-O1-O2-C3 122°; O1-O2-C3-C4 -175°; C6-C7-C8-F9 58°; O2 on C3 equatorial; C8 on C7 equatorial   0.000
2          H13-O1-O2-C3 -117°; O1-O2-C3-C4 -169°; C6-C7-C8-F9 58°; O2 on C3 equatorial; C8 on C7 equatorial  0.001
3          H13-O1-O2-C3 116°; O1-O2-C3-C4 -70°; C6-C7-C8-F9 58°; O2 on C3 equatorial; C8 on C7 equatorial    0.013
4          H13-O1-O2-C3 120°; O1-O2-C3-C4 61°; C6-C7-C8-F9 -62°; O2 on C3 equatorial; C8 on C7 equatorial    0.035
5          H13-O1-O2-C3 -120°; O1-O2-C3-C4 66°; C6-C7-C8-F9 177°; O2 on C3 equatorial; C8 on C7 equatorial   0.041

**CC(=O)Nc1n[nH]c(C=O)c1NC(C)=O**

conformer  shape                                                                                                                                                                 relative energy (eV)
1          C1-C2-N4-C5 -175°; C2-N4-C5-N6 147°; N7-C8-C9-O10 0°; C8-C11-N12-C13 35°; C11-N12-C13-C14 174°; hydrogen bond N12-H···O3 1.84 Å                                       0.000
2          C1-C2-N4-C5 176°; C2-N4-C5-N6 53°; N7-C8-C9-O10 -176°; C8-C11-N12-C13 151°; C11-N12-C13-C14 -176°; hydrogen bond N4-H···O15 1.90 Å; hydrogen bond N12-H···O10 2.15 Å  0.223
3          C1-C2-N4-C5 -176°; C2-N4-C5-N6 145°; N7-C8-C9-O10 -168°; C8-C11-N12-C13 49°; C11-N12-C13-C14 -179°; hydrogen bond N12-H···O3 1.95 Å                                   0.259

**C=Cc1ccc2ccc(C(C)C)cc2n1**

conformer  shape                                   relative energy (eV)
1          C1-C2-C3-C4 -1°; C8-C9-C10-C11 62°      0.000
2          C1-C2-C3-C4 180°; C8-C9-C10-C11 -62°    0.001
3          C1-C2-C3-C4 1°; C8-C9-C10-C11 -117°     0.018
4          C1-C2-C3-C4 -180°; C8-C9-C10-C11 -118°  0.021

**CC(=O)OC[SiH2]C(C)=O**

conformer  shape                                                                        relative energy (eV)
1          C1-C2-O4-C5 179°; C2-O4-C5-Si6 42°; O4-C5-Si6-C7 -99°; C5-Si6-C7-C8 134°     0.000
2          C1-C2-O4-C5 -175°; C2-O4-C5-Si6 78°; O4-C5-Si6-C7 -35°; C5-Si6-C7-C8 -105°   0.062
3          C1-C2-O4-C5 -178°; C2-O4-C5-Si6 -180°; O4-C5-Si6-C7 -61°; C5-Si6-C7-C8 121°  0.133
4          C1-C2-O4-C5 -179°; C2-O4-C5-Si6 81°; O4-C5-Si6-C7 -179°; C5-Si6-C7-C8 172°   0.145
5          C1-C2-O4-C5 180°; C2-O4-C5-Si6 180°; O4-C5-Si6-C7 180°; C5-Si6-C7-C8 -180°   0.148